Computed enthalpies of isomers of C14H11FN2O (gas phase, 298.15 K, from a machine-learned potential, ±0.8 kcal/mol)

| isomer | enthalpy above the lowest of these (kcal/mol) |
| --- | --- |
| O=C1N[C@@H](c2ccc(F)cc2)[C@H]1c1ccncc1 | 0.0 |
| O=C(Cc1ccc(F)cc1)/N=C/c1ccncc1 | 2.3 |